# Computed proton affinities (gas phase, 298.15 K, machine-learned potential, ±0.5 kcal/mol)

## CP(C)C1C=CC=C1

ion formed: atom | proton affinity (kcal/mol)
- C[PH+](C)C1C=CC=C1: P | 230.1

## COCSCCl

- C[OH+]CSCCl: O | 194.3
- COC[SH+]CCl: S | 190.6

## CNC(=O)CC(N)=O

- CNC(=[OH+])CC(N)=O: O | 221.1

## C#CCN=CCSC

- C#CC[NH+]=CCSC: N | 221.2

## O=C1CC(F)CCN1O

- ON1CCC(F)CC1=[OH+]: O | 210.1